Computed conformers of CC(=O)CCN(C)C(=O)CBr (isolated molecules, atoms numbered as in the SMILES, hydrogens last, ±0.004 eV)

conformer: shape | relative energy (eV)
1: C1-C2-C4-C5 168°; C2-C4-C5-N6 -67°; C4-C5-N6-C7 116°; C5-N6-C8-O9 6°; N6-C8-C10-Br11 76° | 0.000
2: C1-C2-C4-C5 -165°; C2-C4-C5-N6 67°; C4-C5-N6-C7 -108°; C5-N6-C8-O9 4°; N6-C8-C10-Br11 71° | 0.001
3: C1-C2-C4-C5 -90°; C2-C4-C5-N6 -52°; C4-C5-N6-C7 -69°; C5-N6-C8-O9 7°; N6-C8-C10-Br11 -74° | 0.010
4: C1-C2-C4-C5 -167°; C2-C4-C5-N6 -175°; C4-C5-N6-C7 97°; C5-N6-C8-O9 -3°; N6-C8-C10-Br11 -78° | 0.061
5: C1-C2-C4-C5 169°; C2-C4-C5-N6 176°; C4-C5-N6-C7 -103°; C5-N6-C8-O9 -4°; N6-C8-C10-Br11 -71° | 0.080